## Reaction energies (calculated, isolated molecules, 298.15 K, from a machine-learned potential, ±3 kJ/mol)

| reaction | ΔH (kJ/mol) | Gibbs energy of reaction (kJ/mol) |
| --- | --- | --- |
| C=Cc1cc(OC)no1 + ClCl = C=Cc1onc(OC)c1Cl + Cl | -104 | -102 |
| C=Cc1cc(OC)no1 + O = COc1cc(C(C)O)on1 | -35 | 11 |
| CN(C)CCCC1CC1 + ClCl = CN(CCl)CCCC1CC1 + Cl | -141 | -140 |
| CN(C)CCCC1CC1 + ClCl = CN(C)C(Cl)CCC1CC1 + Cl | -154 | -152 |
| ClC=CCBr + N = NCC=CCl + Br | 21 | 23 |
| ClC=CCBr + Cl = ClCC(Cl)CBr | -63 | -17 |